Proton affinities (calculated, isolated molecules, 298.15 K, ±0.03 eV):

CN(C)C1CC(NO)(N(C)C)Cc2ccccc21:

| ion formed | atom | proton affinity (eV) |
| --- | --- | --- |
| CN(C)C1CC(NO)([NH+](C)C)Cc2ccccc21 | N | 10.332 |
| CN(C)C1CC([NH2+]O)(N(C)C)Cc2ccccc21 | N | 10.154 |
| CN(C)C1(NO)Cc2ccccc2C([NH+](C)C)C1 | N | 10.146 |

CN(C)C1CC1(O)Cl:

| ion formed | atom | proton affinity (eV) |
| --- | --- | --- |
| C[NH+](C)C1CC1(O)Cl | N | 9.795 |

CN(C)C1CC2CCCCC2C1:

| ion formed | atom | proton affinity (eV) |
| --- | --- | --- |
| C[NH+](C)C1CC2CCCCC2C1 | N | 10.156 |

CN(C)C1CCC2SCCCCC21S(N)(=O)=O:

| ion formed | atom | proton affinity (eV) |
| --- | --- | --- |
| C[NH+](C)C1CCC2SCCCCC21S(N)(=O)=O | N | 10.086 |
| CN(C)C1CCC2[SH+]CCCCC21S(N)(=O)=O | S | 8.987 |

CN(C)C1CCCC(Cc2ncco2)C1Cc1cnno1:

| ion formed | atom | proton affinity (eV) |
| --- | --- | --- |
| C[NH+](C)C1CCCC(Cc2ncco2)C1Cc1cnno1 | N | 10.293 |
| CN(C)C1CCCC(Cc2[nH+]cco2)C1Cc1cnno1 | N | 9.944 |
| CN(C)C1CCCC(Cc2ncco2)C1Cc1c[nH+]no1 | N | 9.083 |
| CN(C)C1CCCC(Cc2ncco2)C1Cc1cn[nH+]o1 | N | 8.912 |